Distorted molecules: calculated positions (Å), relaxed positions (Å), forces (kcal/mol/Å, ±0.2) and work on the way back, half of force times distance (kcal/mol); atoms in the order of the SMILES, hydrogens last

CS/C=N\CN:

{"atoms": ["C", "S", "C", "N", "C", "N", "H", "H", "H", "H", "H", "H", "H", "H"],
 "positions": [[-0.536, 0.575, -2.837], [0.06, -0.446, -1.44], [-0.311, 0.709, -0.142], [-0.097, 0.54, 1.114], [0.529, -0.774, 1.479], [0.629, -0.981, 2.911], [-1.628, 0.769, -2.761], [-0.372, -0.022, -3.737], [0.064, 1.515, -2.887], [-0.748, 1.675, -0.427], [1.438, -0.925, 0.935], [-0.172, -1.55, 1.121], [-0.199, -0.831, 3.378], [1.272, -0.193, 3.272]],
 "relaxed_positions": [[-0.534, 0.561, -2.83], [0.031, -0.433, -1.435], [-0.302, 0.706, -0.132], [-0.087, 0.507, 1.1], [0.491, -0.778, 1.484], [0.683, -0.935, 2.902], [-1.596, 0.774, -2.744], [-0.361, -0.03, -3.724], [0.035, 1.483, -2.898], [-0.732, 1.651, -0.458], [1.457, -0.896, 0.984], [-0.159, -1.583, 1.129], [-0.203, -0.833, 3.378], [1.279, -0.192, 3.246]],
 "forces": [[-0.7, 6.2, 1.8], [-9.8, 16.8, -1.7], [3.8, 4.8, 24.2], [13.5, -17.5, -20.8], [-63.3, -0.3, 9.9], [105.6, 41.5, -16.9], [19.6, -0.3, 2.3], [1.9, 3.9, 2.9], [-14.8, -17.3, -0.6], [1.7, -10.0, -6.2], [20.4, 2.2, 2.1], [5.8, 3.8, -1.8], [-54.5, 7.4, 17.4], [-29.0, -41.2, -12.6]],
 "work": [[0.0], [0.2], [0.1], [0.5], [1.2], [3.9], [0.3], [0.0], [0.5], [0.2], [0.3], [0.0], [0.1], [0.0]]}

Sum of the work: 7.4 kcal/mol. Energy above the relaxed shape: 7.6 kcal/mol

CN(C)C(=O)/C=C/[C@@H](O)c1cccs1:

{"atoms": ["C", "N", "C", "C", "O", "C", "C", "C", "O", "C", "C", "C", "C", "S", "H", "H", "H", "H", "H", "H", "H", "H", "H", "H", "H", "H", "H"],
 "positions": [[-0.696, 1.796, 2.911], [0.706, 1.877, 2.401], [1.542, 3.103, 2.785], [1.27, 1.148, 1.3], [2.237, 1.469, 0.788], [0.527, -0.063, 1.01], [0.821, -0.659, -0.165], [0.225, -1.935, -0.61], [-0.719, -2.362, 0.264], [-0.504, -1.688, -1.971], [-0.299, -2.423, -3.13], [-1.073, -1.963, -4.167], [-1.872, -0.84, -3.877], [-1.722, -0.396, -2.242], [-0.665, 1.811, 4.04], [-1.168, 2.689, 2.515], [-1.157, 0.89, 2.549], [1.132, 3.945, 2.25], [2.526, 3.01, 2.634], [1.226, 3.162, 3.95], [-0.244, -0.506, 1.639], [1.622, -0.228, -0.85], [0.947, -2.634, -0.9], [-1.21, -3.034, -0.114], [0.495, -3.228, -3.195], [-1.123, -2.399, -5.233], [-2.671, -0.475, -4.512]],
 "relaxed_positions": [[-0.639, 1.83, 2.867], [0.736, 1.884, 2.418], [1.458, 3.076, 2.815], [1.249, 1.155, 1.382], [2.29, 1.483, 0.827], [0.521, -0.083, 0.986], [0.819, -0.665, -0.174], [0.176, -1.919, -0.675], [-0.731, -2.394, 0.31], [-0.497, -1.705, -2.0], [-0.301, -2.412, -3.155], [-1.12, -1.961, -4.226], [-1.923, -0.921, -3.855], [-1.686, -0.479, -2.219], [-0.674, 1.811, 3.956], [-1.185, 2.713, 2.523], [-1.146, 0.952, 2.486], [1.136, 3.946, 2.238], [2.518, 2.924, 2.65], [1.266, 3.265, 3.87], [-0.215, -0.532, 1.633], [1.572, -0.219, -0.813], [0.967, -2.661, -0.845], [-1.254, -3.09, -0.092], [0.411, -3.221, -3.23], [-1.112, -2.385, -5.218], [-2.639, -0.39, -4.459]],
 "forces": [[49.5, 15.0, 9.0], [45.6, 3.1, -18.7], [-154.3, -27.6, 76.3], [-158.6, -10.7, 128.2], [141.5, 49.7, -76.8], [-8.7, -36.9, -42.0], [31.5, 11.2, 3.2], [-44.7, 54.9, -66.8], [13.2, 23.0, 71.3], [1.3, 9.5, -2.4], [38.0, -11.0, 41.7], [-46.3, 22.9, -85.6], [11.0, -43.2, -7.4], [29.9, -25.8, 11.1], [-4.3, 0.0, -28.0], [-16.0, -1.0, 6.0], [-4.8, 1.7, 0.7], [1.1, 11.7, 0.4], [79.4, -18.1, -12.0], [28.6, 11.1, -58.7], [9.8, 5.6, -2.5], [-27.1, -11.6, 25.1], [32.9, -30.4, 2.5], [-33.4, -45.8, -26.0], [-28.6, 23.6, 1.7], [5.8, 14.3, 45.5], [7.7, 4.7, 4.2]],
 "work": [[1.5], [0.5], [8.0], [6.9], [2.6], [0.9], [-0.1], [3.7], [1.2], [0.0], [-0.6], [3.6], [1.4], [1.7], [1.2], [0.1], [0.0], [0.0], [0.4], [3.5], [0.1], [1.1], [0.8], [1.7], [1.3], [0.5], [0.4]]}

Sum of the work: 42.4 kcal/mol. Energy above the relaxed shape: 42.5 kcal/mol